Conformers, computed (isolated molecules, atoms numbered as in the SMILES, hydrogens last, ±0.004 eV)

C#Cc1nc(NC(C)=O)c[nH]1:

conformer: shape | energy above the lowest (eV)
1: N4-C5-N6-C7 -180°; C5-N6-C7-C8 178° | 0.000
2: N4-C5-N6-C7 -180°; C5-N6-C7-C8 0° | 0.209
3: N4-C5-N6-C7 -1°; C5-N6-C7-C8 0° | 0.250

C#Cc1nc(O)c[nH]1:

1: N4-C5-O6-H10 0° | 0.000
2: N4-C5-O6-H10 180° | 0.167

C=Cc1c[nH]c(-c2ccccc2)n1:

1: C1-C2-C3-C4 179°; N5-C6-C7-C8 -180° | 0.000
2: C1-C2-C3-C4 0°; N5-C6-C7-C8 -180° | 0.052

C=Cc1c[nH]c(C#N)n1:

1: C1-C2-C3-C4 -180° | 0.000
2: C1-C2-C3-C4 0° | 0.044

C=Cc1c[nH]c(C(C)=O)n1:

1: C1-C2-C3-C4 180°; N5-C6-C7-C8 180° | 0.000
2: C1-C2-C3-C4 0°; N5-C6-C7-C8 180° | 0.041
3: C1-C2-C3-C4 -180°; N5-C6-C7-C8 0° | 0.347

C=Cc1c[nH]c(C(C)C)n1:

1: C1-C2-C3-C4 -180°; N5-C6-C7-C8 -119° | 0.000
2: C1-C2-C3-C4 -180°; N5-C6-C7-C8 62° | 0.016
3: C1-C2-C3-C4 0°; N5-C6-C7-C8 -118° | 0.056
4: C1-C2-C3-C4 1°; N5-C6-C7-C8 -63° | 0.072